Effects of one substituent, computed (isolated molecules, 298.15 K, ±2 kJ/mol)

**Bond dissociation enthalpy**

substituent: molecule; product; bond dissociation enthalpy (kJ/mol)
methylsulfonyl: CC(=O)NN1CCC(S(C)(=O)=O)C1; CC(=O)NN1[CH]C(S(C)(=O)=O)CC1 + [H]; 384.1
methylthio: CSC1CCN(NC(C)=O)C1; CSC1[CH]N(NC(C)=O)CC1 + [H]; 384.7
tert-butyl: CC(=O)NN1CCC(C(C)(C)C)C1; CC(=O)NN1[CH]C(C(C)(C)C)CC1 + [H]; 385.2
carbamoyl: CC(=O)NN1CCC(C(N)=O)C1; CC(=O)NN1[CH]C(C(N)=O)CC1 + [H]; 385.5
trifluoromethyl: CC(=O)NN1CCC(C(F)(F)F)C1; CC(=O)NN1[CH]C(C(F)(F)F)CC1 + [H]; 389.1

mercapto: N#CC(O)(CS)C(F)(F)F; [C]#N + O[C](CS)C(F)(F)F; 445.1
fluoromethyl: N#CC(O)(CCF)C(F)(F)F; [C]#N + O[C](CCF)C(F)(F)F; 450.0
H: CC(O)(C#N)C(F)(F)F; C[C](O)C(F)(F)F + [C]#N; 453.1
cyclobutyl: N#CC(O)(CC1CCC1)C(F)(F)F; [C]#N + O[C](CC1CCC1)C(F)(F)F; 454.7
4-aminophenyl: N#CC(O)(Cc1ccc(N)cc1)C(F)(F)F; [C]#N + Nc1ccc(C[C](O)C(F)(F)F)cc1; 457.3

**Hydrogenation of the C=C bond with [H][H]**

substituent: molecule; product; reaction enthalpy (kJ/mol)
bromo: C=CC(Br)OC(=O)CC=O; CCC(Br)OC(=O)CC=O; -135.3
methoxycarbonyl: C=CC(OC(=O)CC=O)C(=O)OC; CCC(OC(=O)CC=O)C(=O)OC; -135.2
2-oxopropyl: C=CC(CC(C)=O)OC(=O)CC=O; CCC(CC(C)=O)OC(=O)CC=O; -133.1
methylsulfonyl: C=CC(OC(=O)CC=O)S(C)(=O)=O; CCC(OC(=O)CC=O)S(C)(=O)=O; -132.7
dimethylamino: C=CC(OC(=O)CC=O)N(C)C; CCC(OC(=O)CC=O)N(C)C; -131.5